Proton affinities (computed, isolated molecules, 298.15 K, ±2 kJ/mol)

NCC1COC(=O)C1:

ion formed,atom,proton affinity (kJ/mol)
[NH3+]CC1COC(=O)C1,N,891.5
NCC1COC(=[OH+])C1,O,869.3

NCC1COC(=O)C1N:

ion formed,atom,proton affinity (kJ/mol)
NCC1COC(=O)C1[NH3+],N,942.4
NC1C(=O)OCC1C[NH3+],N,941.6
NCC1COC(=[OH+])C1N,O,883.8

Nc1ccc(C2CCOC2=O)cc1:

ion formed,atom,proton affinity (kJ/mol)
[NH3+]c1ccc(C2CCOC2=O)cc1,N,880.9
Nc1ccc(C2CCOC2=[OH+])cc1,O,877.1

O=C(O)CC1COC(=O)C1B(O)O:

ion formed,atom,proton affinity (kJ/mol)
O=C(O)CC1COC(=[OH+])C1B(O)O,O,858.3
O=C1OCC(CC(O)=[OH+])C1B(O)O,O,841.8

O=C(O)CC1COC(=O)C1C(F)(F)F:

ion formed,atom,proton affinity (kJ/mol)
O=C(O)CC1COC(=[OH+])C1C(F)(F)F,O,834.7
O=C1OCC(CC(O)=[OH+])C1C(F)(F)F,O,768.8
O=C(O)CC1C[OH+]C(=O)C1C(F)(F)F,O,745.2
O=C([OH2+])CC1COC(=O)C1C(F)(F)F,O,707.7

O=C1CC(B(O)O)CO1:

ion formed,atom,proton affinity (kJ/mol)
OB(O)C1COC(=[OH+])C1,O,857.7
O=C1CC(B(O)[OH2+])CO1,O,713.9

O=C1CC(Br)CO1:

ion formed,atom,proton affinity (kJ/mol)
[OH+]=C1CC(Br)CO1,O,812.4

O=C1CC(C(F)(F)F)CO1:

ion formed,atom,proton affinity (kJ/mol)
[OH+]=C1CC(C(F)(F)F)CO1,O,812.3